Calculated enthalpies of homolysis (isolated molecules, 298.15 K, some bonds left out, ±2 kJ/mol):

**COCC(C)C=O**

bond: radicals formed | enthalpy of homolysis (kJ/mol)
- C-C: [CH2]OC + C[CH]C=O | 316.8
- C-C: COC[CH]C=O + [CH3] (methyl radical) | 339.2
- C-C: C[CH]COC + [CH]=O (formyl radical) | 346.4
- C-O: [CH3] (methyl radical) + CC(C=O)C[O] | 351.8
- C-O: C[O] (methoxy radical) + [CH2]C(C)C=O | 359.5
- C-H: COC[C](C)C=O + [H] (hydrogen atom) | 366.4
- C-H: COCC(C)[C]=O + [H] (hydrogen atom) | 373.4
- C-H: CO[CH]C(C)C=O + [H] (hydrogen atom) | 394.8
- C-H: [CH2]OCC(C)C=O + [H] (hydrogen atom) | 403.5
- C-H: [CH2]C(C=O)COC + [H] (hydrogen atom) | 428.2

**COC(N)c1ccccc1C(N)=O**

- C-O: C[O] (methoxy radical) + N[CH]c1ccccc1C(N)=O | 305.7
- C-N: CO[CH]c1ccccc1C(N)=O + [NH2] (amino radical) | 326.1
- C-H: CO[C](N)c1ccccc1C(N)=O + [H] (hydrogen atom) | 355.3
- C-O: [CH3] (methyl radical) + NC(=O)c1ccccc1C(N)[O] | 361.1
- C-H: [CH2]OC(N)c1ccccc1C(N)=O + [H] (hydrogen atom) | 405.8
- C-C: CO[CH]N + NC(=O)c1[c]cccc1 | 412.7
- C-N: COC(N)c1ccccc1[C]=O + [NH2] (amino radical) | 420.1
- C-C: COC(N)c1[c]cccc1 + N[C]=O | 429.1
- N-H: COC([NH])c1ccccc1C(N)=O + [H] (hydrogen atom) | 432.9
- C-H: COC(N)c1c[c]ccc1C(N)=O + [H] (hydrogen atom) | 471.7
- C-H: COC(N)c1cc[c]cc1C(N)=O + [H] (hydrogen atom) | 472.7
- C-H: COC(N)c1[c]cccc1C(N)=O + [H] (hydrogen atom) | 473.4
- C-H: COC(N)c1ccc[c]c1C(N)=O + [H] (hydrogen atom) | 476.2
- N-H: COC(N)c1ccccc1C([NH])=O + [H] (hydrogen atom) | 478.6

**C#CC(C)=O (acetylacetylene)**

- C-C: C#C[C]=O + [CH3] (methyl radical) | 353.2
- C-H: C#CC([CH2])=O + [H] (hydrogen atom) | 401.6
- C-C: [C]#C + C[C]=O (acetyl radical) | 479.5
- C-H: [C]#CC(C)=O + [H] (hydrogen atom) | 552.5

**N#CN1CCN(C(F)(F)F)CC1**

- C-H: N#CN1[CH]CN(C(F)(F)F)CC1 + [H] (hydrogen atom) | 402.5
- C-N: N#CN1CC[N]CC1 + F[C](F)F | 402.8
- C-H: N#CN1C[CH]N(C(F)(F)F)CC1 + [H] (hydrogen atom) | 404.4
- C-N: [C]#N + FC(F)(F)N1CC[N]CC1 | 460.9
- C-F: N#CN1CCN([C](F)F)CC1 + [F] (fluorine atom) | 524.0

**CCC1CCCC1OS(=O)(=O)O**

- O-S: CCC1CCCC1[O] + O=[S](=O)O | 355.2
- C-C: [CH2]C (ethyl radical) + O=S(=O)(O)OC1[CH]CCC1 | 366.6
- C-C: [CH3] (methyl radical) + [CH2]C1CCCC1OS(=O)(=O)O | 376.8
- C-O: CCC1[CH]CCC1 + [O]S(=O)(=O)O | 380.4
- O-S: CCC1CCCC1O[S](=O)=O + [OH] (hydroxyl radical) | 388.9
- C-H: CC[C]1CCCC1OS(=O)(=O)O + [H] (hydrogen atom) | 397.3
- C-H: CCC1CC[CH]C1OS(=O)(=O)O + [H] (hydrogen atom) | 406.0
- C-H: CCC1C[CH]CC1OS(=O)(=O)O + [H] (hydrogen atom) | 406.0
- C-H: CCC1[CH]CCC1OS(=O)(=O)O + [H] (hydrogen atom) | 410.6
- C-H: CCC1CCC[C]1OS(=O)(=O)O + [H] (hydrogen atom) | 414.3
- C-H: C[CH]C1CCCC1OS(=O)(=O)O + [H] (hydrogen atom) | 415.0
- C-H: [CH2]CC1CCCC1OS(=O)(=O)O + [H] (hydrogen atom) | 425.1
- O-H: CCC1CCCC1OS([O])(=O)=O + [H] (hydrogen atom) | 454.3

**CN(C)c1ccc(S)nc1**

- C-N: [CH3] (methyl radical) + C[N]c1ccc(S)nc1 | 284.7
- S-H: CN(C)c1ccc([S])nc1 + [H] (hydrogen atom) | 338.8
- C-S: CN(C)c1cc[c]nc1 + [SH] (sulfanyl radical) | 356.9
- C-H: [CH2]N(C)c1ccc(S)nc1 + [H] (hydrogen atom) | 377.2
- C-N: C[N]C + Sc1cc[c]cn1 | 397.2
- C-H: CN(C)c1[c]nc(S)cc1 + [H] (hydrogen atom) | 440.4
- C-H: CN(C)c1[c]cc(S)nc1 + [H] (hydrogen atom) | 464.1
- C-H: CN(C)c1c[c]c(S)nc1 + [H] (hydrogen atom) | 472.3

**O=Cc1coc(Br)n1**

- C-Br: O=Cc1co[c]n1 + [Br] (bromine atom) | 352.2
- C-H: O=[C]c1coc(Br)n1 + [H] (hydrogen atom) | 385.7
- C-C: [CH]=O (formyl radical) + Brc1n[c]co1 | 436.0
- C-H: O=Cc1[c]oc(Br)n1 + [H] (hydrogen atom) | 513.6

**CC(=O)OC1CCCC(c2ccccc2)O1**

- C-H: CC(=O)OC1CCC[C](c2ccccc2)O1 + [H] (hydrogen atom) | 358.8
- C-O: CC([O])=O + [CH]1CCCC(c2ccccc2)O1 | 381.3
- C-C: [CH3] (methyl radical) + O=[C]OC1CCCC(c2ccccc2)O1 | 387.6
- C-O: C[C]=O (acetyl radical) + [O]C1CCCC(c2ccccc2)O1 | 408.0
- C-H: CC(=O)O[C]1CCCC(c2ccccc2)O1 + [H] (hydrogen atom) | 411.2
- C-H: [CH2]C(=O)OC1CCCC(c2ccccc2)O1 + [H] (hydrogen atom) | 414.8
- C-H: CC(=O)OC1C[CH]CC(c2ccccc2)O1 + [H] (hydrogen atom) | 415.8
- C-H: CC(=O)OC1CC[CH]C(c2ccccc2)O1 + [H] (hydrogen atom) | 419.3
- C-C: CC(=O)OC1CCC[CH]O1 + [c]1ccccc1 (phenyl radical) | 425.1
- C-H: CC(=O)OC1CCCC(c2c[c]ccc2)O1 + [H] (hydrogen atom) | 470.7
- C-H: CC(=O)OC1CCCC(c2[c]cccc2)O1 + [H] (hydrogen atom) | 471.6
- C-H: CC(=O)OC1CCCC(c2cc[c]cc2)O1 + [H] (hydrogen atom) | 472.2